Geometry (calculated, gas phase, Å, at the energy minimum):

NCC(=O)CC(=O)CC(=O)O, C6H9NO4

Rotational constants (GHz): 1.445, 0.812, 0.603

20
NCC(=O)CC(=O)CC(=O)O
O 3.096 -0.659 0.056
O -0.251 1.163 -1.377
C 1.071 0.185 0.956
H -0.991 0.793 2.665
C 1.338 -0.657 -1.515
C -0.337 -0.366 1.014
H 2.146 -0.829 -2.220
H 1.031 1.268 0.836
C -1.371 0.522 1.676
O -0.610 -1.465 0.583
N -2.700 -0.029 1.793
C 1.934 -0.394 -0.144
O 0.339 0.361 -3.378
H -2.661 -0.910 2.289
H -0.305 1.032 -3.641
H 0.753 -1.578 -1.433
H 1.572 -0.025 1.903
C 0.399 0.392 -2.038
H -1.402 1.449 1.100
H -3.051 -0.254 0.872

NCC(=O)CC(=O)CF, C5H8FNO2

Rotational constants (GHz): 2.854, 0.980, 0.862

17
NCC(=O)CC(=O)CF
C -0.736 0.175 -0.920
H -0.599 -3.159 -1.315
F -0.582 -2.163 0.441
O -0.148 -1.099 -2.860
C 0.323 0.572 0.094
N 0.911 1.963 2.098
H 1.612 2.469 1.573
H 1.394 1.168 2.497
C -0.092 -2.320 -0.845
O 1.461 0.171 0.001
C -0.124 1.498 1.208
H 0.978 -2.510 -0.788
H -0.887 0.959 1.777
C -0.320 -1.068 -1.666
H -1.687 0.011 -0.410
H -0.864 0.983 -1.639
H -0.640 2.349 0.756